# Enthalpies of homolysis (calculated, gas phase, 298.15 K, machine-learned potential, ±0.4 kcal/mol)

## C#CCC(Cl)CC

bond	radicals formed	enthalpy of homolysis (kcal/mol)
C-C	C#C[CH2] + CC[CH]Cl	77.4
C-Cl	C#CC[CH]CC + [Cl] (chlorine atom)	86.2
C-C	C#CC[CH]Cl + [CH2]C (ethyl radical)	89.3
C-H	C#C[CH]C(Cl)CC + [H] (hydrogen atom)	89.9
C-C	C#CCC([CH2])Cl + [CH3] (methyl radical)	90.3
C-H	C#CC[C](Cl)CC + [H] (hydrogen atom)	97.5
C-H	C#CCC(Cl)[CH]C + [H] (hydrogen atom)	98.2
C-H	C#CCC(Cl)C[CH2] + [H] (hydrogen atom)	101.8
C-C	[C]#C + [CH2]C(Cl)CC	124.7
C-H	[C]#CCC(Cl)CC + [H] (hydrogen atom)	133.4

## C#CCC(Cl)P(C)C

bond	radicals formed	enthalpy of homolysis (kcal/mol)
C-P	C#CC[CH]Cl + C[P]C	70.6
C-C	C#C[CH2] + CP(C)[CH]Cl	72.4
C-P	C#CCC(Cl)[P]C + [CH3] (methyl radical)	74.7
C-Cl	C#CC[CH]P(C)C + [Cl] (chlorine atom)	80.5
C-H	C#C[CH]C(Cl)P(C)C + [H] (hydrogen atom)	88.1
C-H	C#CC[C](Cl)P(C)C + [H] (hydrogen atom)	93.9
C-H	C#CCC(Cl)P([CH2])C + [H] (hydrogen atom)	98.6
C-C	[C]#C + [CH2]C(Cl)P(C)C	123.5
C-H	[C]#CCC(Cl)P(C)C + [H] (hydrogen atom)	133.5

## C#CCC(F)Cl

bond	radicals formed	enthalpy of homolysis (kcal/mol)
C-C	C#C[CH2] + F[CH]Cl	79.6
C-Cl	C#CC[CH]F + [Cl] (chlorine atom)	85.5
C-H	C#C[CH]C(F)Cl + [H] (hydrogen atom)	90.2
C-H	C#CC[C](F)Cl + [H] (hydrogen atom)	99.3
C-F	C#CC[CH]Cl + [F] (fluorine atom)	111.7
C-C	[C]#C + [CH2]C(F)Cl	124.3
C-H	[C]#CCC(F)Cl + [H] (hydrogen atom)	133.8

## C=CCC(C)Cl

bond	radicals formed	enthalpy of homolysis (kcal/mol)
C-C	[CH2]C=C (allyl radical) + C[CH]Cl	73.4
C-Cl	C=CC[CH]C + [Cl] (chlorine atom)	85.6
C-H	C=C[CH]C(C)Cl + [H] (hydrogen atom)	86.2
C-C	C=CC[CH]Cl + [CH3] (methyl radical)	89.2
C-H	C=CC[C](C)Cl + [H] (hydrogen atom)	96.3
C-C	[CH]=C (vinyl radical) + [CH2]C(C)Cl	100.2
C-H	[CH2]C(Cl)CC=C + [H] (hydrogen atom)	101.7
C-H	C=[C]CC(C)Cl + [H] (hydrogen atom)	108.1
C-H	[CH]=CCC(C)Cl + [H] (hydrogen atom)	111.0

## C=CCCC(C)Cl

bond	radicals formed	enthalpy of homolysis (kcal/mol)
C-C	[CH2]C=C (allyl radical) + [CH2]C(C)Cl	75.3
C-H	C=C[CH]CC(C)Cl + [H] (hydrogen atom)	85.9
C-Cl	C=CCC[CH]C + [Cl] (chlorine atom)	86.1
C-C	[CH2]CC=C + C[CH]Cl	88.9
C-C	C=CCC[CH]Cl + [CH3] (methyl radical)	89.3
C-H	C=CCC[C](C)Cl + [H] (hydrogen atom)	96.8
C-H	C=CC[CH]C(C)Cl + [H] (hydrogen atom)	99.0
C-C	[CH]=C (vinyl radical) + [CH2]CC(C)Cl	101.0
C-H	[CH2]C(Cl)CCC=C + [H] (hydrogen atom)	101.6
C-H	C=[C]CCC(C)Cl + [H] (hydrogen atom)	107.6
C-H	[CH]=CCCC(C)Cl + [H] (hydrogen atom)	111.5

## CC#CC(Cl)CCO

bond	radicals formed	enthalpy of homolysis (kcal/mol)
C-Cl	CC#C[CH]CCO + [Cl] (chlorine atom)	70.6
C-C	CC#C[CH]Cl + [CH2]CO	78.5
C-H	CC#C[C](Cl)CCO + [H] (hydrogen atom)	85.8
C-C	[CH2]C(Cl)C#CC + [CH2]O	87.8
C-H	[CH2]C#CC(Cl)CCO + [H] (hydrogen atom)	91.0
C-O	[CH2]CC(Cl)C#CC + [OH] (hydroxyl radical)	94.9
C-H	CC#CC(Cl)C[CH]O + [H] (hydrogen atom)	95.2
C-H	CC#CC(Cl)[CH]CO + [H] (hydrogen atom)	99.1
O-H	CC#CC(Cl)CC[O] + [H] (hydrogen atom)	105.3
C-C	[C]#CC + OCC[CH]Cl	120.3
C-C	[CH3] (methyl radical) + [C]#CC(Cl)CCO	126.4

## CC#CC(Cl)CO

bond	radicals formed	enthalpy of homolysis (kcal/mol)
C-Cl	CC#C[CH]CO + [Cl] (chlorine atom)	73.1
C-C	CC#C[CH]Cl + [CH2]O	76.1
C-H	CC#C[C](Cl)CO + [H] (hydrogen atom)	88.1
C-H	[CH2]C#CC(Cl)CO + [H] (hydrogen atom)	91.3
C-H	CC#CC(Cl)[CH]O + [H] (hydrogen atom)	94.0
C-O	[CH2]C(Cl)C#CC + [OH] (hydroxyl radical)	96.1
O-H	CC#CC(Cl)C[O] + [H] (hydrogen atom)	107.5
C-C	[C]#CC + OC[CH]Cl	121.6
C-C	[CH3] (methyl radical) + [C]#CC(Cl)CO	127.1

## CC#CCC(C)Cl

bond	radicals formed	enthalpy of homolysis (kcal/mol)
C-C	[CH2]C#CC + C[CH]Cl	76.8
C-Cl	CC#CC[CH]C + [Cl] (chlorine atom)	86.1
C-H	CC#C[CH]C(C)Cl + [H] (hydrogen atom)	89.3
C-C	CC#CC[CH]Cl + [CH3] (methyl radical)	90.1
C-H	[CH2]C#CCC(C)Cl + [H] (hydrogen atom)	91.1
C-H	CC#CC[C](C)Cl + [H] (hydrogen atom)	97.4
C-H	[CH2]C(Cl)CC#CC + [H] (hydrogen atom)	102.1
C-C	[C]#CC + [CH2]C(C)Cl	124.2
C-C	[CH3] (methyl radical) + [C]#CCC(C)Cl	125.8